# Calculated electron affinities of radicals (isolated molecules, 298.15 K, machine-learned potential, ±3 kJ/mol)

radical	anion	electron affinity (kJ/mol)
O=C(O)N1C(C[N]C2CCCCCC2)CSC1F	O=C(O)N1C(C[N-]C2CCCCCC2)CSC1F	134
O=C(O)N(C(=O)Nc1cc[nH]c1)C1C[N]c2sc(O)nc21	O=C(O)N(C(=O)Nc1cc[nH]c1)C1C[N-]c2sc(O)nc21	148
O=C(O)N(C(=O)NC1=C[N]C=C1)C1CNc2sc(O)nc21	O=C(O)N(C(=O)Nc1cc[n-]c1)C1CNc2sc(O)nc21	221
[O]c1nc2c(s1)NCC2N(C(=O)O)C(=O)Nc1cc[nH]c1	O=C(O)N(C(=O)Nc1cc[nH]c1)C1CNc2sc([O-])nc21	274
O=C(O)N(C(=O)[N]c1cc[nH]c1)C1CNc2sc(O)nc21	O=C(O)N(C(=O)[N-]c1cc[nH]c1)C1CNc2sc(O)nc21	290
[O]C(=O)N(Cc1ccccc1)c1ncccn1	O=C([O-])N(Cc1ccccc1)c1ncccn1	349
[O]C(=O)N1CCCC2COCCC21OC(F)(F)F	O=C([O-])N1CCCC2COCCC21OC(F)(F)F	370
[O]C(=O)N1C(CNC2CCCCCC2)CSC1F	O=C([O-])N1C(CNC2CCCCCC2)CSC1F	393
[O]C(=O)NC(=O)c1nncc(OC(F)(F)F)n1	O=C([O-])NC(=O)c1nncc(OC(F)(F)F)n1	433
O=C(O)[N]C(=O)c1nncc(OC(F)(F)F)n1	O=C(O)[N-]C(=O)c1nncc(OC(F)(F)F)n1	437